Conformers, calculated (gas phase, atoms numbered as in the SMILES, hydrogens last, from a machine-learned potential, ±0.1 kcal/mol):

C=CO[C@@H](O)/C=C\S

conformer: shape | relative energy (kcal/mol)
- 1: C1-C2-O3-C4 -9°; C2-O3-C4-O5 71°; O3-C4-O5-H13 75°; O3-C4-C6-C7 176°; C6-C7-S8-H16 14° | 0.00
- 2: C1-C2-O3-C4 -178°; C2-O3-C4-O5 65°; O3-C4-O5-H13 72°; O3-C4-C6-C7 178°; C6-C7-S8-H16 14° | 0.39
- 3: C1-C2-O3-C4 -8°; C2-O3-C4-O5 71°; O3-C4-O5-H13 72°; O3-C4-C6-C7 176°; C6-C7-S8-H16 -161° | 0.85
- 4: C1-C2-O3-C4 -173°; C2-O3-C4-O5 -66°; O3-C4-O5-H13 -60°; O3-C4-C6-C7 57°; C6-C7-S8-H16 -15° | 0.87
- 5: C1-C2-O3-C4 -9°; C2-O3-C4-O5 71°; O3-C4-O5-H13 74°; O3-C4-C6-C7 -4°; C6-C7-S8-H16 0° | 2.15

C=C(C)CCC#N

- 1: C1-C2-C4-C5 0°; C2-C4-C5-C6 -180° | 0.00
- 2: C1-C2-C4-C5 111°; C2-C4-C5-C6 -180° | 0.31
- 3: C1-C2-C4-C5 108°; C2-C4-C5-C6 -63° | 0.44
- 4: C1-C2-C4-C5 3°; C2-C4-C5-C6 69° | 0.48
- 5: C1-C2-C4-C5 110°; C2-C4-C5-C6 74° | 0.81

FC(F)(F)[C@@H]1CCCc2cnncc2S1

conformer: shape; relative energy (kcal/mol)
- 1: F1-C2-C5-C6 64°; 0.00
- 2: F1-C2-C5-C6 -63°; 0.20
- 3: F1-C2-C5-C6 -171°; 0.23
- 4: F1-C2-C5-C6 -171°; 1.42

CC(C)(C[C@@H]1COCO[C@@H]1F)[Si](C)(C)CCCO

conformer: shape | relative energy (kcal/mol)
- 1: C1-C2-C4-C5 74°; C2-C4-C5-C6 -75°; C1-C2-Si12-C13 75°; C2-Si12-C15-C16 -173°; Si12-C15-C16-C17 -177°; C4 on C5 equatorial; F11 on C10 axial | 0.00
- 2: C1-C2-C4-C5 54°; C2-C4-C5-C6 -105°; C1-C2-Si12-C13 63°; C2-Si12-C15-C16 -84°; Si12-C15-C16-C17 178°; C4 on C5 equatorial; F11 on C10 axial | 0.80
- 3: C1-C2-C4-C5 -40°; C2-C4-C5-C6 -67°; C1-C2-Si12-C13 -180°; C2-Si12-C15-C16 158°; Si12-C15-C16-C17 62°; C4 on C5 equatorial; F11 on C10 axial | 1.52
- 4: C1-C2-C4-C5 55°; C2-C4-C5-C6 -103°; C1-C2-Si12-C13 -55°; C2-Si12-C15-C16 -176°; Si12-C15-C16-C17 -174°; C4 on C5 axial; F11 on C10 equatorial | 1.83
- 5: C1-C2-C4-C5 60°; C2-C4-C5-C6 -87°; C1-C2-Si12-C13 -44°; C2-Si12-C15-C16 109°; Si12-C15-C16-C17 -69°; C4 on C5 axial; F11 on C10 equatorial; hydrogen bond O18-H···O9 2.14 Å | 2.15

CC(C)(C[C@@H]1COCO[C@H]1F)[Si](C)(C)CCCO

- 1: C1-C2-C4-C5 -63°; C2-C4-C5-C6 -98°; C1-C2-Si12-C13 176°; C2-Si12-C15-C16 136°; Si12-C15-C16-C17 -169°; C4 on C5 equatorial; F11 on C10 equatorial; hydrogen bond O18-H···O7 2.10 Å | 0.00
- 2: C1-C2-C4-C5 46°; C2-C4-C5-C6 -92°; C1-C2-Si12-C13 163°; C2-Si12-C15-C16 71°; Si12-C15-C16-C17 -171° | 0.07
- 3: C1-C2-C4-C5 57°; C2-C4-C5-C6 -104°; C1-C2-Si12-C13 -161°; C2-Si12-C15-C16 -59°; Si12-C15-C16-C17 -179°; C4 on C5 equatorial; F11 on C10 equatorial | 1.00
- 4: C1-C2-C4-C5 -40°; C2-C4-C5-C6 -66°; C1-C2-Si12-C13 -163°; C2-Si12-C15-C16 -62°; Si12-C15-C16-C17 -173°; C4 on C5 equatorial; F11 on C10 equatorial | 1.87
- 5: C1-C2-C4-C5 77°; C2-C4-C5-C6 -68°; C1-C2-Si12-C13 -47°; C2-Si12-C15-C16 -162°; Si12-C15-C16-C17 -63°; C4 on C5 equatorial; F11 on C10 equatorial | 2.05

C=CC[C@@H](CO)CC(=C)C

- 1: C1-C2-C3-C4 110°; C2-C3-C4-C5 63°; C3-C4-C5-O6 65°; C4-C5-O6-H19 79°; C3-C4-C7-C8 -173° | 0.00
- 2: C1-C2-C3-C4 -117°; C2-C3-C4-C5 63°; C3-C4-C5-O6 62°; C4-C5-O6-H19 179°; C3-C4-C7-C8 175° | 0.06
- 3: C1-C2-C3-C4 6°; C2-C3-C4-C5 73°; C3-C4-C5-O6 -162°; C4-C5-O6-H19 -69°; C3-C4-C7-C8 178° | 0.34
- 4: C1-C2-C3-C4 115°; C2-C3-C4-C5 -63°; C3-C4-C5-O6 -169°; C4-C5-O6-H19 -176°; C3-C4-C7-C8 58° | 0.59
- 5: C1-C2-C3-C4 -112°; C2-C3-C4-C5 -56°; C3-C4-C5-O6 -51°; C4-C5-O6-H19 -67°; C3-C4-C7-C8 178° | 1.14